Computed electron affinities of radicals (isolated molecules, 298.15 K, from a machine-learned potential, ±0.5 kcal/mol)

| radical | anion | electron affinity (kcal/mol) |
| --- | --- | --- |
| C=CCCC(CC)CC[NH] | C=CCCC(CC)CC[NH-] | 21.7 |
| C=CCCC([NH])CC=C | C=CCCC([NH-])CC=C | 26.3 |
| C=CCCC([CH]C(N)=O)CN | C=CCCC([CH-]C(N)=O)CN | 37.8 |
| C=CCCC([CH]C=O)C1CC1 | C=CCCC([CH-]C=O)C1CC1 | 44.3 |
| C=CCCC(CN)CC([NH])=O | C=CCCC(CN)CC([NH-])=O | 70.7 |